A distorted molecule, calculated positions (Å) and forces (meV/Å, ±9). Atoms in the order of the SMILES, hydrogens last

**CS(=O)(=O)C[C@H](Cl)[C@H]1CO1**

Energy above the relaxed shape: 6855 meV

atom	x (Å)	y (Å)	z (Å)	Fx (meV/Å)	Fy (meV/Å)	Fz (meV/Å)
C1	-1.017	-2.286	-1.633	-428	8878	-313
S2	0.557	-2.017	-0.779	-5537	11311	-11621
O3	1.399	-2.042	-1.860	5083	-3103	-3084
O4	0.633	-2.182	0.512	1163	-4477	11750
C5	0.481	0.052	-0.757	3741	-4731	2485
C6	-0.314	0.385	0.361	1352	4189	4824
Cl7	-2.061	0.492	0.161	210	104	-22
C8	0.267	1.854	0.966	41	2445	-4768
C9	0.402	2.349	2.336	1826	6616	-5555
O10	1.659	2.157	1.450	-2956	-2114	1203
H11	-1.801	-1.909	-1.054	-1148	-81	1307
H12	-1.297	-1.872	-2.707	1954	-73	2106
H13	-0.979	-3.181	-1.762	-614	-10853	-1208
H14	0.327	0.517	-1.619	-1389	1550	-3811
H15	1.611	0.260	-0.565	-1814	-498	188
H16	-0.047	-0.056	1.311	-519	-1803	-302
H17	0.124	2.549	0.024	-176	-687	2279
H18	0.117	1.627	2.935	-550	-2897	4069
H19	0.309	3.578	2.437	-239	-3776	476